Calculated reaction thermochemistry (gas phase, 298.15 K, ±3 kJ/mol)

{"reaction": "CC(C)(C)c1ccc([SiH3])cc1 + chlorine (ClCl) -> CC(C)(C)c1ccc([SiH3])cc1Cl + hydrogen chloride (Cl)", "reaction_enthalpy_kj_per_mol": -109, "gibbs_energy_of_reaction_kj_per_mol": -105}
{"reaction": "COC(=O)N1CCC(C(N)=O)CC1=O + water (O) -> methanol (CO) + NC(=O)C1CCN(C(=O)O)C(=O)C1", "reaction_enthalpy_kj_per_mol": -15, "gibbs_energy_of_reaction_kj_per_mol": -15}
{"reaction": "C=CCCSSC[N+](=O)[O-] + bromine (BrBr) -> O=[N+]([O-])CSSCCC(Br)CBr", "reaction_enthalpy_kj_per_mol": -122, "gibbs_energy_of_reaction_kj_per_mol": -70}